Computed forces (±0.2 kcal/mol/Å), one bond to hydrogen stretched or pressed. Atoms in the order of the SMILES, hydrogens last

molecule           bond     relaxed length (Å)  length (Å)  force on H, away from its neighbour (kcal/mol/Å)  energy above the relaxed shape (kcal/mol)
Fc1ccc(C2C=C2)cc1  C10–H17  1.079               0.950       154.8                                             8.8
C=C[C@@](O)(CN)OC  N6–H15   1.009               0.888       185.9                                             9.8